# Calculated conformers (gas phase, atoms numbered as in the SMILES, hydrogens last, from a machine-learned potential, ±0.4 kJ/mol)

## Cn1nnc(S)n1

conformer  shape               energy above the lowest (kJ/mol)
1          N4-C5-S6-H11 1°     0.0
2          N4-C5-S6-H11 -179°  2.0

## O=C(O)/C=N/C(=O)CCCO

conformer  shape                                                                                                                        energy above the lowest (kJ/mol)
1          O1-C2-O3-H12 -180°; O1-C2-C4-N5 -179°; C4-N5-C6-O7 79°; N5-C6-C8-C9 146°; C6-C8-C9-C10 -73°; hydrogen bond O3-H···N5 2.08 Å  0.0
2          O1-C2-O3-H12 -180°; O1-C2-C4-N5 -180°; C4-N5-C6-O7 57°; N5-C6-C8-C9 53°; C6-C8-C9-C10 69°; hydrogen bond O3-H···N5 2.06 Å    3.0
3          O1-C2-O3-H12 -180°; O1-C2-C4-N5 179°; C4-N5-C6-O7 -59°; N5-C6-C8-C9 -171°; C6-C8-C9-C10 69°; hydrogen bond O3-H···N5 2.08 Å  5.6
4          O1-C2-O3-H12 -1°; O1-C2-C4-N5 175°; C4-N5-C6-O7 59°; N5-C6-C8-C9 53°; C6-C8-C9-C10 70°                                       11.2
5          O1-C2-O3-H12 180°; O1-C2-C4-N5 -179°; C4-N5-C6-O7 2°; N5-C6-C8-C9 179°; C6-C8-C9-C10 180°; hydrogen bond O3-H···N5 2.05 Å    12.2

## O=C(O)/C=N\C(=O)CCCO

conformer  shape                                                                                                                       energy above the lowest (kJ/mol)
1          O1-C2-O3-H12 -1°; O1-C2-C4-N5 15°; C4-N5-C6-O7 87°; N5-C6-C8-C9 174°; C6-C8-C9-C10 -66°; hydrogen bond O11-H···O1 2.08 Å    0.0
2          O1-C2-O3-H12 -1°; O1-C2-C4-N5 13°; C4-N5-C6-O7 89°; N5-C6-C8-C9 158°; C6-C8-C9-C10 74°; hydrogen bond O11-H···O7 1.87 Å     6.7
3          O1-C2-O3-H12 -169°; O1-C2-C4-N5 137°; C4-N5-C6-O7 61°; N5-C6-C8-C9 131°; C6-C8-C9-C10 -76°; hydrogen bond O3-H···O7 1.80 Å  7.0
4          O1-C2-O3-H12 1°; O1-C2-C4-N5 -12°; C4-N5-C6-O7 -88°; N5-C6-C8-C9 177°; C6-C8-C9-C10 -74°                                    8.9